## Enthalpies of homolysis, calculated (isolated molecules, 298.15 K, some bonds left out, ±2 kJ/mol)

### COCOC(=O)CCO

bond: radicals formed, enthalpy of homolysis (kJ/mol)
C-O: [CH3] (methyl radical) + [O]COC(=O)CCO, 346.8
C-C: [CH2]C(=O)OCOC + [CH2]O, 358.9
C-O: C[O] (methoxy radical) + [CH2]OC(=O)CCO, 372.6
C-O: [CH2]OC + [O]C(=O)CCO, 382.2
C-C: COCO[C]=O + [CH2]CO, 396.8
C-H: COCOC(=O)C[CH]O + [H] (hydrogen atom), 399.0
C-O: [CH2]CC(=O)OCOC + [OH] (hydroxyl radical), 402.9
C-H: COCOC(=O)[CH]CO + [H] (hydrogen atom), 403.2
C-O: COC[O] + O=[C]CCO, 409.4
C-H: CO[CH]OC(=O)CCO + [H] (hydrogen atom), 411.3
C-H: [CH2]OCOC(=O)CCO + [H] (hydrogen atom), 412.6
O-H: COCOC(=O)CC[O] + [H] (hydrogen atom), 452.1

### COCOC(=O)CF

C-O: [CH3] (methyl radical) + [O]COC(=O)CF, 348.1
C-O: C[O] (methoxy radical) + [CH2]OC(=O)CF, 374.1
C-C: COCO[C]=O + [CH2]F, 375.4
C-O: [CH2]OC + [O]C(=O)CF, 383.5
C-H: COCOC(=O)[CH]F + [H] (hydrogen atom), 392.4
C-O: COC[O] + O=[C]CF, 402.9
C-H: CO[CH]OC(=O)CF + [H] (hydrogen atom), 412.0
C-H: [CH2]OCOC(=O)CF + [H] (hydrogen atom), 414.8
C-F: [CH2]C(=O)OCOC + [F] (fluorine atom), 438.7

### COCOC(=O)CO

C-O: [CH3] (methyl radical) + [O]COC(=O)CO, 347.8
C-H: COCOC(=O)[CH]O + [H] (hydrogen atom), 353.9
C-O: C[O] (methoxy radical) + [CH2]OC(=O)CO, 374.1
C-C: COCO[C]=O + [CH2]O, 375.2
C-O: [CH2]C(=O)OCOC + [OH] (hydroxyl radical), 382.1
C-O: [CH2]OC + [O]C(=O)CO, 388.4
C-H: [CH2]OCOC(=O)CO + [H] (hydrogen atom), 410.1
C-O: COC[O] + O=[C]CO, 410.9
C-H: CO[CH]OC(=O)CO + [H] (hydrogen atom), 412.3
O-H: COCOC(=O)C[O] + [H] (hydrogen atom), 458.7

### COCOC(=O)CS

C-S: [CH2]C(=O)OCOC + [SH] (sulfanyl radical), 288.7
C-O: [CH3] (methyl radical) + [O]COC(=O)CS, 344.8
C-C: COCO[C]=O + [CH2]S, 349.8
C-H: COCOC(=O)[CH]S + [H] (hydrogen atom), 350.8
S-H: COCOC(=O)C[S] + [H] (hydrogen atom), 363.4
C-O: C[O] (methoxy radical) + [CH2]OC(=O)CS, 370.5
C-O: [CH2]OC + [O]C(=O)CS, 373.4
C-O: COC[O] + O=[C]CS, 398.6
C-H: [CH2]OCOC(=O)CS + [H] (hydrogen atom), 406.3
C-H: CO[CH]OC(=O)CS + [H] (hydrogen atom), 410.3

### COCOC(=O)CSC

C-S: [CH2]C(=O)OCOC + C[S], 290.5
C-S: COCOC(=O)C[S] + [CH3] (methyl radical), 316.1
C-O: [CH3] (methyl radical) + CSCC(=O)OC[O], 349.6
C-C: COCO[C]=O + [CH2]SC, 352.7
C-H: COCOC(=O)[CH]SC + [H] (hydrogen atom), 361.2
C-O: [CH2]OC + CSCC([O])=O, 366.4
C-O: C[O] (methoxy radical) + [CH2]OC(=O)CSC, 375.0
C-H: [CH2]SCC(=O)OCOC + [H] (hydrogen atom), 396.9
C-O: COC[O] + CSC[C]=O, 404.9
C-H: [CH2]OCOC(=O)CSC + [H] (hydrogen atom), 412.0
C-H: CO[CH]OC(=O)CSC + [H] (hydrogen atom), 413.1

### COOCC(=O)OCS

O-O: C[O] (methoxy radical) + [O]CC(=O)OCS, 170.0
C-O: CO[O] + [CH2]C(=O)OCS, 262.9
C-O: [CH3] (methyl radical) + [O]OCC(=O)OCS, 294.6
C-S: [CH2]OC(=O)COOC + [SH] (sulfanyl radical), 312.7
S-H: COOCC(=O)OC[S] + [H] (hydrogen atom), 367.8
C-H: COOCC(=O)O[CH]S + [H] (hydrogen atom), 407.9
C-O: COOC[C]=O + [O]CS, 414.3

### CS(=O)COC(=O)CN

C-S: C[S]=O + [CH2]OC(=O)CN, 207.9
C-S: [CH3] (methyl radical) + NCC(=O)OC[S]=O, 227.5
C-H: CS(=O)COC(=O)[CH]N + [H] (hydrogen atom), 337.5
C-N: [CH2]C(=O)OCS(C)=O + [NH2] (amino radical), 344.1
C-C: CS(=O)CO[C]=O + [CH2]N, 364.5
C-H: CS(=O)[CH]OC(=O)CN + [H] (hydrogen atom), 411.1
N-H: CS(=O)COC(=O)C[NH] + [H] (hydrogen atom), 422.9
C-H: [CH2]S(=O)COC(=O)CN + [H] (hydrogen atom), 425.3

### CSCC(=O)OCCO

C-S: C[S] + [CH2]C(=O)OCCO, 285.9
C-S: [CH3] (methyl radical) + O=C(C[S])OCCO, 315.6
C-C: [CH2]SC + O=[C]OCCO, 355.8
C-H: CS[CH]C(=O)OCCO + [H] (hydrogen atom), 357.0
C-C: [CH2]OC(=O)CSC + [CH2]O, 365.6
C-O: CSCC([O])=O + [CH2]CO, 366.9
C-H: CSCC(=O)OC[CH]O + [H] (hydrogen atom), 381.9
C-H: [CH2]SCC(=O)OCCO + [H] (hydrogen atom), 396.7
C-O: [CH2]COC(=O)CSC + [OH] (hydroxyl radical), 400.0
C-O: CSC[C]=O + [O]CCO, 415.7
C-H: CSCC(=O)O[CH]CO + [H] (hydrogen atom), 416.3
O-H: CSCC(=O)OCC[O] + [H] (hydrogen atom), 447.0